Conformers (computed, isolated molecules, atoms numbered as in the SMILES, hydrogens last, machine-learned potential, ±0.1 kcal/mol)

CC(C)NC(=O)c1ccc(/C=N/c2nnn[nH]2)cc1:

conformer: shape | ΔE (kcal/mol)
1: C1-C2-N4-C5 -160°; C2-N4-C5-O6 5°; N4-C5-C7-C8 -24°; C9-C10-C11-N12 179°; C11-N12-C13-N14 1° | 0.00
2: C1-C2-N4-C5 -76°; C2-N4-C5-O6 -4°; N4-C5-C7-C8 -157°; C9-C10-C11-N12 -179°; C11-N12-C13-N14 9° | 0.03
3: C1-C2-N4-C5 -157°; C2-N4-C5-O6 -2°; N4-C5-C7-C8 -154°; C9-C10-C11-N12 1°; C11-N12-C13-N14 1° | 0.11
4: C1-C2-N4-C5 158°; C2-N4-C5-O6 2°; N4-C5-C7-C8 157°; C9-C10-C11-N12 179°; C11-N12-C13-N14 -2° | 0.12
5: C1-C2-N4-C5 62°; C2-N4-C5-O6 2°; N4-C5-C7-C8 -26°; C9-C10-C11-N12 -178°; C11-N12-C13-N14 10° | 1.79

C(=C/[C@H]1CN[C@H]2CCCCN[C@H]2C1)/c1cccc2cnccc12:

1: C1-C2-C3-C4 125°; C2-C1-C14-C15 -57°; C2 on C3 axial; C7 on C6 equatorial; N11 on C12 axial | 0.00
2: C1-C2-C3-C4 163°; C2-C1-C14-C15 -68°; C2 on C3 axial; C7 on C6 equatorial; N11 on C12 axial | 0.05
3: C1-C2-C3-C4 133°; C2-C1-C14-C15 114°; C2 on C3 axial; C7 on C6 equatorial; N11 on C12 axial | 0.13
4: C1-C2-C3-C4 154°; C2-C1-C14-C15 -69°; C2 on C3 axial; C7 on C6 equatorial; N11 on C12 axial | 0.17
5: C1-C2-C3-C4 172°; C2-C1-C14-C15 115°; C2 on C3 axial; C7 on C6 equatorial; N11 on C12 axial | 0.94